Reaction enthalpies from bond strengths, computed (isolated molecules, 298.15 K, bond dissociation enthalpies in kJ/mol, ±2 kJ/mol)

CC(C)C1CCN(C#N)C(=O)C1 + O -> CC(C)C1CCN(O)C(=O)C1 + C#N
Broken: N-C in CC(C)C1CCN(C#N)C(=O)C1 482, O-H in O 496
Formed: N-O in CC(C)C1CCN(O)C(=O)C1 300, C-H in C#N 528
ΔH = 978 - 828 = 150 kJ/mol